Calculated positions (Å) and forces (eV/Å, ±0.009), one bond to hydrogen stretched or pressed. Atoms in the order of the SMILES, hydrogens last

| molecule | bond | relaxed length (Å) | length (Å) | force on H, away from its neighbour (eV/Å) | energy above the relaxed shape (eV) |
| --- | --- | --- | --- | --- | --- |
| CC/C(C)=C/[Si](C)(C)C | C8–H23 | 1.09 | 1.20 | -2.63 | 0.16 |

CC/C(C)=C/[Si](C)(C)C

Positions:
C1 -0.24 -0.99 3.27
C2 1.01 -0.98 2.41
C3 0.85 -0.49 0.99
C4 2.13 -0.52 0.20
C5 -0.32 -0.08 0.47
Si6 -0.68 0.54 -1.25
C7 -0.33 -0.76 -2.54
C8 -2.51 0.94 -1.29
C9 0.28 2.09 -1.64
H10 -0.65 0.02 3.37
H11 -0.01 -1.36 4.26
H12 -1.01 -1.62 2.84
H13 1.44 -1.98 2.37
H14 1.78 -0.36 2.88
H15 2.01 -0.18 -0.82
H16 2.54 -1.53 0.18
H17 2.88 0.11 0.68
H18 -1.18 -0.11 1.15
H19 -0.62 -0.41 -3.53
H20 -0.89 -1.67 -2.33
H21 0.73 -1.03 -2.58
H22 -3.11 0.06 -1.08
H23 -2.84 1.36 -2.37
H24 -2.76 1.70 -0.55
H25 0.00 2.48 -2.62
H26 1.36 1.92 -1.66
H27 0.09 2.87 -0.90

Forces:
C1 0.01 0.02 0.01
C2 0.01 -0.01 0.00
C3 -0.01 0.00 0.00
C4 -0.01 0.03 -0.01
C5 0.01 -0.01 0.00
Si6 0.00 0.01 -0.10
C7 0.01 0.00 0.01
C8 -0.62 0.82 -2.12
C9 0.02 -0.01 -0.01
H10 0.00 -0.01 0.00
H11 0.00 0.00 0.00
H12 -0.01 0.00 0.00
H13 -0.01 0.02 0.00
H14 -0.01 -0.01 0.00
H15 0.00 -0.01 0.01
H16 0.00 -0.01 0.00
H17 0.00 -0.01 0.00
H18 -0.01 0.00 0.01
H19 0.00 0.00 0.00
H20 0.00 0.00 0.00
H21 -0.01 0.00 0.00
H22 -0.04 0.02 -0.09
H23 0.71 -0.92 2.36
H24 -0.04 0.05 -0.08
H25 0.00 0.00 0.00
H26 -0.02 0.00 0.01
H27 0.00 0.01 0.01